Enthalpies of isomers of C11H12F2N4S (calculated, gas phase, 298.15 K, ±0.03 eV)

isomer: relative enthalpy (eV)
FC(F)[C@@H]1c2cn[nH]c2CC[C@H]1Cc1cnsn1: 0.000
CN(c1ccc(NN)c(C(F)F)c1)c1ccns1: 1.254